Calculated positions (Å), a relaxed molecule. Atoms in the order of the SMILES, hydrogens last

# COc1ccc(C(C(=O)O)C(=O)O)cc1

atom	x (Å)	y (Å)	z (Å)
C1	-2.04	0.94	-3.71
O2	-1.59	-0.23	-3.05
C3	-1.01	-0.06	-1.84
C4	-0.84	1.17	-1.21
C5	-0.24	1.21	0.04
C6	0.20	0.06	0.67
C7	0.86	0.14	2.04
C8	2.27	-0.37	1.92
O9	2.61	-1.52	2.09
O10	3.13	0.58	1.56
C11	-0.01	-0.58	3.08
O12	-0.94	-0.03	3.58
O13	0.28	-1.86	3.34
C14	0.03	-1.17	0.03
C15	-0.57	-1.23	-1.21
H16	-2.47	0.61	-4.65
H17	-2.81	1.45	-3.13
H18	-1.22	1.62	-3.91
H19	-1.17	2.08	-1.67
H20	-0.11	2.17	0.53
H21	0.89	1.19	2.35
H22	3.99	0.16	1.45
H23	1.13	-2.08	2.91
H24	0.36	-2.08	0.50
H25	-0.72	-2.17	-1.72